Geometry, computed (isolated molecules, Å, at the energy minimum)

27
C8H16O2S
H 0.691 -0.086 2.699
C -0.522 -0.744 -0.465
H 1.105 -1.276 -3.501
C -1.681 2.991 0.835
H -1.114 3.563 1.576
C 0.051 1.452 0.585
H -2.740 3.053 1.068
H -0.945 -0.529 2.207
H 2.463 0.368 0.965
C 0.108 -0.621 1.947
C 0.281 -1.529 -2.841
O -1.321 1.630 0.861
H 0.302 1.906 -0.381
H -1.503 3.426 -0.153
H 2.086 0.238 -0.761
H -0.489 -2.083 -3.383
H 0.392 -1.672 2.000
H -1.550 -0.662 -0.115
H 0.656 1.946 1.357
C 0.386 -0.034 0.561
O 0.777 -2.275 -1.768
S -0.466 -0.008 -2.137
C 1.867 -0.170 0.226
H -1.088 -2.752 -1.025
H 2.180 -1.213 0.234
C -0.182 -2.213 -0.728
H 0.256 -2.703 0.137

Structure: COCC(C)(C)[C@@H]1COCS1

27
C9H10BF3O4
F -2.048 -0.947 -3.852
O 2.300 2.508 0.438
F -3.388 -2.183 -2.712
C 0.382 0.226 1.914
C -0.493 -0.099 0.735
O 2.613 0.792 2.643
O 2.234 -1.120 1.369
H -2.366 1.447 -1.645
C -2.824 -0.971 -2.756
H -1.559 -2.726 -1.136
C 1.876 0.228 1.562
H 2.892 -1.172 0.672
C -1.114 0.925 0.021
H 0.122 1.208 2.309
H 0.243 -0.509 2.711
F -3.804 -0.083 -2.961
B 2.220 1.160 0.311
O 2.454 0.556 -0.880
C -0.662 -1.416 0.306
H -0.998 1.951 0.346
C -1.430 -1.703 -0.813
H -0.177 -2.215 0.849
H 2.678 1.178 -1.576
C -2.040 -0.670 -1.516
C -1.884 0.647 -1.101
H 2.272 2.773 1.361
H 2.500 0.213 3.403

Structure: OB(O)C(O)(O)Cc1ccc(C(F)(F)F)cc1

12
C4H4BrN3
H 1.888 -0.132 -0.315
N 0.221 -2.627 -1.349
C 0.533 -1.556 -1.046
H -1.669 -0.786 -0.174
H 0.736 0.463 -1.526
N 0.456 2.813 0.977
C -0.090 0.306 0.441
N -1.437 0.174 0.045
C 0.858 -0.186 -0.659
C 0.212 1.704 0.759
Br 0.374 -0.710 2.116
H -2.081 0.537 0.731

Structure: N#CC[C@@](N)(Br)C#N

44
C13H27N3O
H 4.425 -1.141 1.393
H -4.286 3.162 -0.391
H -1.712 2.460 -0.597
H -1.884 1.492 -2.809
H 3.766 0.459 1.118
H 2.914 -2.084 -0.343
H 4.576 -1.782 3.199
H 1.458 0.918 1.384
H -0.332 -2.214 0.063
H -3.551 3.366 -1.977
C -2.580 1.841 -0.816
H 2.348 -0.052 -2.069
C -1.484 -0.276 -1.712
C 2.092 -0.208 -1.020
H -4.021 -0.490 -2.085
N 2.945 -0.618 3.539
H 0.897 0.409 2.960
C 0.023 -0.695 1.372
O -0.191 0.185 -1.378
H -1.427 -0.950 -2.577
C -4.737 1.558 -1.826
H -5.331 1.096 -1.037
H -2.797 1.239 0.073
C 2.443 -0.846 2.176
H -1.921 -0.840 -0.877
C -2.360 0.915 -2.012
H 2.132 -1.894 2.139
C -3.783 0.511 -2.449
C 0.710 -0.853 -1.009
C 3.514 -0.608 1.107
N 3.981 -1.496 3.970
C 1.209 0.042 1.981
H -0.376 -1.379 2.122
C -3.822 2.628 -1.219
N 0.383 -1.521 0.224
H 0.680 -1.634 -1.779
C 3.186 -1.026 -0.329
H -0.764 0.030 1.133
H -3.865 0.480 -3.535
H -5.434 1.969 -2.553
H 2.016 0.788 -0.584
H 3.532 -2.327 4.328
H 4.106 -0.932 -0.907
H 3.319 0.321 3.607

Structure: NN[C@@H]1CCC[C@H](OCC2CCCC2)NCC1